## Calculated geometry (isolated molecules, Å, at the energy minimum)

25
C12H9FN2O
C 0.964 -0.284 -0.694
C -0.017 4.485 -0.116
H -0.089 -4.178 1.399
H -0.224 -4.196 -1.663
H -1.188 -2.109 1.944
C 0.268 -3.857 0.421
C -0.642 -0.215 1.112
C 0.227 -2.358 0.363
O 0.831 5.089 -0.964
H -0.812 7.457 0.314
C 0.088 1.872 0.059
N -0.797 5.308 0.522
H 1.577 0.203 -1.437
H -0.536 -5.581 -0.616
C -0.587 -1.599 1.203
H -1.622 -4.189 -0.589
C 0.983 -1.657 -0.572
C 0.037 3.077 -0.020
C -0.581 -4.495 -0.679
C -0.387 6.514 0.018
F 1.780 -2.356 -1.398
H 1.300 -4.195 0.325
C 0.136 0.451 0.161
H -1.278 0.356 1.772
N 0.570 6.456 -0.864
SMILES: CCc1ccc(C#Cc2ncno2)cc1F